## Computed tautomeric equilibria (gas phase, 298.15 K, from a machine-learned potential, ±0.6 kcal/mol)

tautomer A: tautomer B | ΔH (A to B) (kcal/mol) | ΔG (A to B) (kcal/mol)
C=CC1CC(C#N)C(=O)O1: C=CC1CC(C#N)=C(O)O1 | 14.9 | 14.4
C#Cc1cc(OC(C)=O)cc(C(C)=O)c1: C#Cc1cc(OC(C)=O)cc(C(=C)O)c1 | 12.0 | 12.3
C#Cc1cc(OC(C)=O)cc(C(C)=O)c1: C#Cc1cc(OC(=C)O)cc(C(=C)O)c1 | 36.5 | 37.4
C#Cc1cc(OC(C)=O)cc(C(C)=O)c1: C#Cc1cc(OC(=C)O)cc(C(C)=O)c1 | 24.7 | 25.2
COC(=O)c1ccc2nc(O)[nH]c2c1: COC(=O)c1ccc2[nH]c(O)nc2c1 | 0.4 | 0.3
COC(=O)c1ccc2nc(O)[nH]c2c1: COC(=O)C1C=CC2=NC(=O)NC2=C1 | 23.3 | 22.8
COC(=O)c1ccc2nc(O)[nH]c2c1: COC(O)=c1ccc2c(c1)N=C(O)N=2 | 39.6 | 39.5
COC(=O)c1ccc2nc(O)[nH]c2c1: COC(=O)c1ccc2[nH]c(=O)[nH]c2c1 | -11.1 | -11.3
C=CN1CC(S)CC1=O: C=CN1CC(S)C=C1O | 24.9 | 24.6
Cc1cccc(S(C)(=O)=O)n1: C=C1C=CC=C(S(C)(=O)=O)N1 | 22.3 | 22.9
CC(=O)Nc1cnc(C(F)(F)F)cn1: C=C(O)Nc1cnc(C(F)(F)F)cn1 | 21.5 | 22.4
CC(=O)Nc1cnc(C(F)(F)F)cn1: C=C(O)N=c1cnc(C(F)(F)F)c[nH]1 | 32.3 | 33.1
CC(=O)Nc1cnc(C(F)(F)F)cn1: CC(=O)N=c1cnc(C(F)(F)F)c[nH]1 | 9.1 | 9.8
CC(=O)Nc1cnc(C(F)(F)F)cn1: CC(O)=Nc1cnc(C(F)(F)F)cn1 | 6.1 | 7.0